**Proton affinities, calculated (isolated molecules, 298.15 K, machine-learned potential, ±0.6 kcal/mol)**

**CC(=O)C1CCCC(C(=O)O)N1**

{"ion_formed": "CC(=O)C1CCCC(C(=O)O)[NH2+]1", "atom": "N", "proton_affinity_kcal_per_mol": 226.7}

**CC(=O)CC(O)c1ccc(C(F)(F)F)cc1**

{"ion_formed": "CC(=[OH+])CC(O)c1ccc(C(F)(F)F)cc1", "atom": "O", "proton_affinity_kcal_per_mol": 205.1}

**COCC(=O)CC(O)S**

{"ion_formed": "COCC(=[OH+])CC(O)S", "atom": "O", "proton_affinity_kcal_per_mol": 204.3}
{"ion_formed": "C[OH+]CC(=O)CC(O)S", "atom": "O", "proton_affinity_kcal_per_mol": 200.9}
{"ion_formed": "COCC(=O)CC(O)[SH2+]", "atom": "S", "proton_affinity_kcal_per_mol": 195.1}

**COC(=O)c1cc2ccc(OC)cc2o1**

{"ion_formed": "COC(=[OH+])c1cc2ccc(OC)cc2o1", "atom": "O", "proton_affinity_kcal_per_mol": 211.1}
{"ion_formed": "COc1ccc2cc(C(=O)[OH+]C)oc2c1", "atom": "O", "proton_affinity_kcal_per_mol": 188.6}
{"ion_formed": "COC(=O)c1cc2ccc([OH+]C)cc2o1", "atom": "O", "proton_affinity_kcal_per_mol": 186.2}

**CC(=O)Oc1cc(C(F)(F)F)c(C(F)(F)F)o1**

{"ion_formed": "CC(=[OH+])Oc1cc(C(F)(F)F)c(C(F)(F)F)o1", "atom": "O", "proton_affinity_kcal_per_mol": 181.4}

**CP(C)C1CCNC1N**

{"ion_formed": "C[PH+](C)C1CCNC1N", "atom": "P", "proton_affinity_kcal_per_mol": 237.0}
{"ion_formed": "CP(C)C1CC[NH2+]C1N", "atom": "N", "proton_affinity_kcal_per_mol": 232.9}
{"ion_formed": "CP(C)C1CCNC1[NH3+]", "atom": "N", "proton_affinity_kcal_per_mol": 229.9}

**Sc1cccc(Cc2ccccc2)n1**

{"ion_formed": "Sc1cccc(Cc2ccccc2)[nH+]1", "atom": "N", "proton_affinity_kcal_per_mol": 229.0}
{"ion_formed": "[SH2+]c1cccc(Cc2ccccc2)n1", "atom": "S", "proton_affinity_kcal_per_mol": 190.1}

**C=CCCN=CC1CCC1**

{"ion_formed": "C=CCC[NH+]=CC1CCC1", "atom": "N", "proton_affinity_kcal_per_mol": 232.0}

**CS(=O)(=O)C1CCN(CO)C(=O)C1**

{"ion_formed": "CS(=O)(=O)C1CCN(CO)C(=[OH+])C1", "atom": "O", "proton_affinity_kcal_per_mol": 217.1}

**Cc1nn(CCCc2ccc3c(c2)NCC3)nc1C(C)(C)C**

{"ion_formed": "Cc1nn(CCCc2ccc3c(c2)[NH2+]CC3)nc1C(C)(C)C", "atom": "N", "proton_affinity_kcal_per_mol": 226.7}
{"ion_formed": "Cc1nn(CCCc2ccc3c(c2)NCC3)[nH+]c1C(C)(C)C", "atom": "N", "proton_affinity_kcal_per_mol": 226.6}
{"ion_formed": "Cc1[nH+]n(CCCc2ccc3c(c2)NCC3)nc1C(C)(C)C", "atom": "N", "proton_affinity_kcal_per_mol": 226.5}

**C#CCC(O)C(O)C(N)=O**

{"ion_formed": "C#CCC(O)C(O)C(N)=[OH+]", "atom": "O", "proton_affinity_kcal_per_mol": 213.5}